# Vibrations of C=C/C=C(/C(=O)S(C)(=O)=O)c1ccco1, C10H10O4S, computed (isolated molecules, harmonic)

Vibrational wavenumbers, cm⁻¹: 19, 30, 52, 98, 117, 131, 162, 194, 200, 213, 225, 256, 305, 335, 366, 378, 454, 468, 493, 543, 604, 631, 655, 698, 733, 747, 755, 838, 845, 893, 902, 910, 936, 961, 972, 975, 990, 1025, 1042, 1110, 1139, 1175, 1188, 1212, 1254, 1305, 1330, 1351, 1364, 1402, 1434, 1451, 1452, 1459, 1531, 1591, 1636, 1662, 1734, 3071, 3150, 3176, 3195, 3199, 3233, 3253, 3266, 3291, 3301
Zero-point energy: 485 kJ/mol
Entropy at 298.15 K (vibrations below 60 cm^-1 counted as 60): 509.9 J/(mol K)
Rotational constants (GHz): 0.839, 0.390, 0.283